# Bond dissociation enthalpies of Nc1cc(-c2ccc(F)cc2)[nH]n1, computed (gas phase, 298.15 K, from a machine-learned potential, ±0.02 eV)

bond	radicals formed	bond dissociation enthalpy (eV)
C-F	Nc1cc(-c2cc[c]cc2)[nH]n1 + [F]	5.487
C-C	Nc1c[c][nH]n1 + Fc1cc[c]cc1	5.457
C-H	Nc1[c]c(-c2ccc(F)cc2)[nH]n1 + [H]	5.225
C-H	Nc1cc(-c2c[c]c(F)cc2)[nH]n1 + [H]	4.999
C-H	Nc1cc(-c2[c]cc(F)cc2)[nH]n1 + [H]	4.872
C-N	[NH2] + Fc1ccc(-c2c[c]n[nH]2)cc1	4.740
N-H	[NH]c1cc(-c2ccc(F)cc2)[nH]n1 + [H]	3.931
N-H	NC1=N[N]C(c2ccc(F)cc2)=C1 + [H]	3.874